Calculated bond strengths (isolated molecules, 298.15 K, some bonds left out, ±0.02 eV)

**CN(C)CCC(Cl)OC(F)(F)F**

bond,radicals formed,bond dissociation enthalpy (eV)
C-N,[CH3] + C[N]CCC(Cl)OC(F)(F)F,3.396
C-N,C[N]C + [CH2]CC(Cl)OC(F)(F)F,3.505
C-C,[CH2]N(C)C + [CH2]C(Cl)OC(F)(F)F,3.646
C-C,[CH2]CN(C)C + FC(F)(F)O[CH]Cl,4.042
C-Cl,CN(C)CC[CH]OC(F)(F)F + [Cl],3.639
C-O,CN(C)CC[CH]Cl + [O]C(F)(F)F,4.216
C-O,CN(C)CCC([O])Cl + F[C](F)F,4.130
C-F,CN(C)CCC(Cl)O[C](F)F + [F],5.523
C-H,[CH2]N(C)CCC(Cl)OC(F)(F)F + [H],4.036
C-H,CN(C)[CH]CC(Cl)OC(F)(F)F + [H],4.004
C-H,CN(C)C[CH]C(Cl)OC(F)(F)F + [H],4.321
C-H,CN(C)CC[C](Cl)OC(F)(F)F + [H],4.324

**COC(=O)C(Cl)CCC(F)F**

bond,radicals formed,bond dissociation enthalpy (eV)
C-O,[CH3] + [O]C(=O)C(Cl)CCC(F)F,3.846
C-O,C[O] + O=[C]C(Cl)CCC(F)F,4.403
C-C,CO[C]=O + FC(F)CC[CH]Cl,3.793
C-Cl,COC(=O)[CH]CCC(F)F + [Cl],3.266
C-C,COC(=O)[CH]Cl + [CH2]CC(F)F,3.570
C-C,[CH2]C(Cl)C(=O)OC + [CH2]C(F)F,3.975
C-C,[CH2]CC(Cl)C(=O)OC + F[CH]F,4.140
C-F,COC(=O)C(Cl)CC[CH]F + [F],5.263
C-H,[CH2]OC(=O)C(Cl)CCC(F)F + [H],4.335
C-H,COC(=O)[C](Cl)CCC(F)F + [H],3.886
C-H,COC(=O)C(Cl)[CH]CC(F)F + [H],4.294
C-H,COC(=O)C(Cl)C[CH]C(F)F + [H],4.370
C-H,COC(=O)C(Cl)CC[C](F)F + [H],4.397

**COCC(Cl)CCBr**

bond,radicals formed,bond dissociation enthalpy (eV)
C-O,[CH3] + [O]CC(Cl)CCBr,3.637
C-O,C[O] + [CH2]C(Cl)CCBr,3.698
C-C,[CH2]OC + Cl[CH]CCBr,3.714
C-Cl,COC[CH]CCBr + [Cl],3.714
C-C,COC[CH]Cl + [CH2]CBr,3.808
C-C,[CH2]C(Cl)COC + [CH2]Br,3.928
C-Br,[CH2]CC(Cl)COC + [Br],3.102
C-H,[CH2]OCC(Cl)CCBr + [H],4.199
C-H,CO[CH]C(Cl)CCBr + [H],4.043
C-H,COC[C](Cl)CCBr + [H],4.246
C-H,COCC(Cl)[CH]CBr + [H],4.252
C-H,COCC(Cl)C[CH]Br + [H],4.307

**COCC(Cl)CCCl**

bond,radicals formed,bond dissociation enthalpy (eV)
C-O,[CH3] + [O]CC(Cl)CCCl,3.635
C-O,C[O] + [CH2]C(Cl)CCCl,3.697
C-C,[CH2]OC + Cl[CH]CCCl,3.712
C-Cl,COC[CH]CCCl + [Cl],3.716
C-C,COC[CH]Cl + [CH2]CCl,3.886
C-C,[CH2]C(Cl)COC + [CH2]Cl,3.875
C-Cl,[CH2]CC(Cl)COC + [Cl],3.695
C-H,[CH2]OCC(Cl)CCCl + [H],4.189
C-H,CO[CH]C(Cl)CCCl + [H],4.059
C-H,COC[C](Cl)CCCl + [H],4.229
C-H,COCC(Cl)[CH]CCl + [H],4.321
C-H,COCC(Cl)C[CH]Cl + [H],4.250

**COCC(Cl)CCc1cccs1**

bond,radicals formed,bond dissociation enthalpy (eV)
C-O,[CH3] + [O]CC(Cl)CCc1cccs1,3.665
C-O,C[O] + [CH2]C(Cl)CCc1cccs1,3.692
C-C,[CH2]OC + Cl[CH]CCc1cccs1,3.713
C-Cl,COC[CH]CCc1cccs1 + [Cl],3.766
C-C,COC[CH]Cl + [CH2]Cc1cccs1,3.946
C-C,[CH2]C(Cl)COC + [CH2]c1cccs1,3.312
C-C,[CH2]CC(Cl)COC + [c]1cccs1,4.728
C-H,[CH2]OCC(Cl)CCc1cccs1 + [H],4.191
C-H,CO[CH]C(Cl)CCc1cccs1 + [H],4.047
C-H,COC[C](Cl)CCc1cccs1 + [H],4.186
C-H,COCC(Cl)[CH]Cc1cccs1 + [H],4.315
C-H,COCC(Cl)C[CH]c1cccs1 + [H],3.717
C-H,COCC(Cl)CCc1[c]ccs1 + [H],5.017
C-H,COCC(Cl)CCc1c[c]cs1 + [H],4.999
C-H,COCC(Cl)CCc1cc[c]s1 + [H],5.096

**COCCCC(Cl)CC#N**

bond,radicals formed,bond dissociation enthalpy (eV)
C-O,[CH3] + N#CCC(Cl)CCC[O],3.659
C-O,C[O] + [CH2]CCC(Cl)CC#N,3.749
C-C,[CH2]OC + [CH2]CC(Cl)CC#N,3.779
C-C,[CH2]COC + [CH2]C(Cl)CC#N,3.954
C-C,[CH2]CCOC + N#CC[CH]Cl,3.924
C-Cl,COCCC[CH]CC#N + [Cl],3.671
C-C,COCCC[CH]Cl + [CH2]C#N,3.490
C-C,[CH2]C(Cl)CCCOC + [C]#N,5.175
C-H,[CH2]OCCCC(Cl)CC#N + [H],4.192
C-H,CO[CH]CCC(Cl)CC#N + [H],4.115
C-H,COC[CH]CC(Cl)CC#N + [H],4.346
C-H,COCC[CH]C(Cl)CC#N + [H],4.218
C-H,COCCC[C](Cl)CC#N + [H],4.137
C-H,COCCCC(Cl)[CH]C#N + [H],4.066

**COCCCC(Cl)OC(C)=O**

bond,radicals formed,bond dissociation enthalpy (eV)
C-O,[CH3] + CC(=O)OC(Cl)CCC[O],3.651
C-C,[CH2]OC + [CH2]CC(Cl)OC(C)=O,3.793
C-C,[CH2]COC + [CH2]C(Cl)OC(C)=O,3.977
C-C,[CH2]CCOC + CC(=O)O[CH]Cl,3.993
C-Cl,COCCC[CH]OC(C)=O + [Cl],3.652
C-O,COCCC[CH]Cl + CC([O])=O,3.798
C-O,COCCCC([O])Cl + C[C]=O,4.201
C-C,COCCCC(Cl)O[C]=O + [CH3],4.144
C-H,[CH2]OCCCC(Cl)OC(C)=O + [H],4.183
C-H,CO[CH]CCC(Cl)OC(C)=O + [H],4.114
C-H,COC[CH]CC(Cl)OC(C)=O + [H],4.348
C-H,COCC[CH]C(Cl)OC(C)=O + [H],4.306
C-H,COCCC[C](Cl)OC(C)=O + [H],4.295
C-H,[CH2]C(=O)OC(Cl)CCCOC + [H],4.335

**COc1ccc(CCC(Cl)N(C)C)cc1**

bond,radicals formed,bond dissociation enthalpy (eV)
C-O,[CH3] + CN(C)C(Cl)CCc1ccc([O])cc1,2.769
C-O,C[O] + CN(C)C(Cl)CCc1cc[c]cc1,4.410
C-C,COc1cc[c]cc1 + [CH2]CC(Cl)N(C)C,4.536
C-C,[CH2]Cc1ccc(OC)cc1 + CN(C)[CH]Cl,3.860
C-Cl,COc1ccc(CC[CH]N(C)C)cc1 + [Cl],3.643
C-N,COc1ccc(CC[CH]Cl)cc1 + C[N]C,3.632
C-N,C[N]C(Cl)CCc1ccc(OC)cc1 + [CH3],3.604
C-H,[CH2]Oc1ccc(CCC(Cl)N(C)C)cc1 + [H],4.226
C-H,COc1[c]cc(CCC(Cl)N(C)C)cc1 + [H],4.874
C-H,COc1c[c]c(CCC(Cl)N(C)C)cc1 + [H],4.873
C-H,COc1ccc([CH]CC(Cl)N(C)C)cc1 + [H],3.852
C-H,COc1ccc(C[CH]C(Cl)N(C)C)cc1 + [H],4.347
C-H,COc1ccc(CC[C](Cl)N(C)C)cc1 + [H],4.207
C-H,[CH2]N(C)C(Cl)CCc1ccc(OC)cc1 + [H],4.144